Computed deprotonation enthalpies of C#CCC(C)C#N (isolated molecules, 298.15 K, machine-learned potential, ±0.4 kcal/mol)

ion formed: atom, deprotonation enthalpy (kcal/mol)
[C-]#CCC(C)C#N: C, 369.4
C#CC[C-](C)C#N: C, 371.9